Calculated vibrations (gas phase, harmonic):

**CC[C@H]1C[C@@H]1N[C@H](C(=O)O)[C@@H]1CNC[C@H](N)C1, C12H23N3O2**

Vibrational wavenumbers, cm⁻¹: 12, 28, 50, 75, 90, 92, 103, 136, 164, 178, 205, 226, 235, 252, 296, 317, 353, 371, 385, 418, 426, 449, 465, 484, 529, 568, 585, 653, 759, 761, 768, 795, 815, 852, 872, 879, 881, 902, 908, 918, 930, 947, 960, 988, 1005, 1026, 1049, 1060, 1068, 1100, 1112, 1119, 1136, 1138, 1142, 1158, 1177, 1182, 1202, 1211, 1220, 1237, 1242, 1270, 1296, 1299, 1319, 1325, 1340, 1345, 1353, 1365, 1377, 1383, 1395, 1412, 1415, 1428, 1434, 1448, 1474, 1479, 1484, 1495, 1498, 1502, 1506, 1512, 1516, 1658, 1834, 2984, 2997, 3000, 3024, 3031, 3034, 3045, 3052, 3068, 3072, 3078, 3089, 3094, 3107, 3119, 3142, 3155, 3235, 3460, 3484, 3517, 3531, 3572
Zero-point energy: 9.715 eV
Entropy at 298.15 K (vibrations below 60 cm^-1 counted as 60): 566.3 J/(mol K)
Rotational constants (GHz): 0.510, 0.306, 0.216

**CC[C@H]1C[C@]2([C@@H](N)O)CCC[C@@]12C#Cc1cnncn1, C15H20N4O**

Vibrational wavenumbers, cm⁻¹: 10, 32, 34, 51, 86, 112, 125, 132, 198, 206, 229, 239, 249, 266, 277, 287, 313, 331, 346, 349, 365, 425, 435, 452, 497, 527, 544, 559, 570, 617, 645, 670, 705, 753, 779, 787, 801, 803, 818, 850, 876, 897, 903, 927, 928, 934, 966, 987, 989, 998, 1012, 1023, 1057, 1059, 1068, 1092, 1107, 1116, 1122, 1140, 1143, 1192, 1200, 1211, 1222, 1243, 1254, 1261, 1263, 1271, 1289, 1297, 1309, 1318, 1322, 1326, 1345, 1354, 1381, 1407, 1418, 1468, 1470, 1488, 1491, 1504, 1506, 1509, 1519, 1530, 1538, 1588, 1673, 2276, 3035, 3044, 3060, 3068, 3070, 3079, 3085, 3089, 3108, 3111, 3116, 3121, 3130, 3133, 3157, 3203, 3205, 3506, 3584, 3815
Zero-point energy: 9.173 eV
Entropy at 298.15 K (vibrations below 60 cm^-1 counted as 60): 581.3 J/(mol K)
Rotational constants (GHz): 0.669, 0.169, 0.157

**CC[C@H]1C[C@]2(C)O[C@]23[C@H]1CC[C@H](/C=C\C(C)(C)C)[C@H]3O, C18H30O2**

Vibrational wavenumbers, cm⁻¹: 14, 43, 61, 79, 108, 121, 126, 161, 172, 184, 197, 200, 216, 227, 245, 258, 272, 278, 293, 299, 321, 345, 378, 378, 382, 385, 394, 405, 428, 472, 488, 508, 537, 582, 586, 598, 654, 706, 729, 746, 752, 760, 798, 829, 886, 897, 914, 931, 937, 948, 949, 951, 961, 979, 986, 1002, 1015, 1032, 1047, 1054, 1058, 1061, 1068, 1073, 1100, 1120, 1127, 1153, 1175, 1183, 1204, 1207, 1229, 1238, 1248, 1258, 1261, 1271, 1290, 1307, 1312, 1324, 1328, 1338, 1348, 1365, 1371, 1380, 1386, 1388, 1401, 1402, 1405, 1413, 1417, 1424, 1427, 1451, 1474, 1483, 1486, 1490, 1491, 1492, 1497, 1497, 1502, 1508, 1509, 1511, 1515, 1522, 1524, 1696, 3021, 3024, 3025, 3028, 3029, 3030, 3032, 3035, 3039, 3042, 3045, 3053, 3067, 3082, 3085, 3089, 3099, 3101, 3103, 3106, 3108, 3108, 3110, 3114, 3120, 3122, 3130, 3141, 3147, 3812
Zero-point energy: 12.272 eV
Entropy at 298.15 K (vibrations below 60 cm^-1 counted as 60): 615.3 J/(mol K)
Rotational constants (GHz): 0.604, 0.194, 0.181

**CC[C@H]1C[C@]2(F)CCCC[C@H]2S1, C10H17FS**

Vibrational wavenumbers, cm⁻¹: 65, 110, 119, 181, 190, 237, 248, 279, 313, 322, 355, 388, 405, 434, 473, 548, 567, 611, 685, 745, 788, 827, 830, 842, 860, 917, 923, 959, 983, 995, 1021, 1059, 1075, 1084, 1096, 1104, 1132, 1153, 1169, 1183, 1216, 1232, 1252, 1282, 1294, 1300, 1319, 1336, 1347, 1369, 1373, 1384, 1390, 1392, 1396, 1416, 1476, 1484, 1490, 1493, 1494, 1506, 1507, 1514, 3020, 3022, 3029, 3033, 3039, 3049, 3049, 3055, 3061, 3082, 3087, 3094, 3098, 3105, 3107, 3114, 3118
Zero-point energy: 6.986 eV
Entropy at 298.15 K (vibrations below 60 cm^-1 counted as 60): 438.6 J/(mol K)
Rotational constants (GHz): 1.704, 0.574, 0.503